**Conformers, computed (isolated molecules, atoms numbered as in the SMILES, hydrogens last, machine-learned potential, ±0.004 eV)**

CC(=O)O/C=C/C(=O)CC1CC1:

conformer,shape,relative energy (eV)
1,C1-C2-O4-C5 -179°; C2-O4-C5-C6 180°; C5-C6-C7-O8 179°; C6-C7-C9-C10 -176°; C7-C9-C10-C11 88°,0.000
2,C1-C2-O4-C5 -179°; C2-O4-C5-C6 -178°; C5-C6-C7-O8 1°; C6-C7-C9-C10 -173°; C7-C9-C10-C11 89°,0.020
3,C1-C2-O4-C5 -179°; C2-O4-C5-C6 -178°; C5-C6-C7-O8 1°; C6-C7-C9-C10 71°; C7-C9-C10-C11 -161°,0.033
4,C1-C2-O4-C5 -179°; C2-O4-C5-C6 180°; C5-C6-C7-O8 -2°; C6-C7-C9-C10 74°; C7-C9-C10-C11 -160°,0.034

CC(=O)O/C=C\C(=O)CC1CC1:

conformer,shape,relative energy (eV)
1,C1-C2-O4-C5 -179°; C2-O4-C5-C6 -180°; C5-C6-C7-O8 -175°; C6-C7-C9-C10 74°; C7-C9-C10-C11 78°,0.000
2,C1-C2-O4-C5 179°; C2-O4-C5-C6 179°; C5-C6-C7-O8 179°; C6-C7-C9-C10 -176°; C7-C9-C10-C11 159°,0.004
3,C1-C2-O4-C5 179°; C2-O4-C5-C6 172°; C5-C6-C7-O8 -170°; C6-C7-C9-C10 -92°; C7-C9-C10-C11 -45°,0.049
4,C1-C2-O4-C5 178°; C2-O4-C5-C6 176°; C5-C6-C7-O8 1°; C6-C7-C9-C10 -177°; C7-C9-C10-C11 89°,0.062